Computed enthalpies of isomers of C10H8N6 (gas phase, 298.15 K, from a machine-learned potential, ±0.7 kcal/mol)

isomer: ΔH relative to the lowest isomer listed (kcal/mol)
- c1cc(Nc2cc3cn[nH]c3cn2)cnn1: 10.3
- c1cnc2cc(Cc3nc[nH]n3)nnc2c1: 0.0